A distorted molecule, calculated positions (Å) and forces (kJ/mol/Å, ±0.9). Atoms in the order of the SMILES, hydrogens last

# NC(=O)[C@H]1C[C@@H]1Br

Energy above the relaxed shape: 627.6 kJ/mol

Positions:
N1 -1.119 -1.798 0.514
C2 -0.353 -0.855 -0.411
O3 -0.114 -1.616 -1.273
C4 0.109 0.203 0.296
C5 1.483 0.806 -0.139
C6 0.102 1.538 -0.775
Br7 -0.254 3.066 -0.029
H8 -1.468 -2.742 0.491
H9 -1.416 -1.595 1.625
H10 -0.207 0.739 1.414
H11 1.897 -0.014 -0.984
H12 1.973 1.347 0.364
H13 -0.344 1.049 -1.630

Forces:
N1 -201.8 302.4 676.8
C2 -394.6 -904.9 510.2
O3 264.6 136.6 -603.4
C4 226.9 895.3 331.6
C5 -960.0 -969.6 -1153.7
C6 351.4 -632.9 132.7
Br7 -121.3 347.1 110.4
H8 54.6 -12.8 -189.1
H9 112.7 35.7 -367.0
H10 27.6 -259.3 -323.2
H11 -37.6 262.0 243.2
H12 658.6 689.3 690.0
H13 19.0 111.1 -58.6

Bond to hydrogen, length, relaxed length, force on H away from its neighbour:
N1–H8 1.007 1.004 -2.6
N1–H9 1.168 1.000 -371.6
C4–H10 1.279 1.080 -397.9
C5–H11 1.248 1.080 -349.3
C5–H12 0.886 1.079 1176.3
C6–H13 1.081 1.078 -11.7